Conformers (calculated, gas phase, atoms numbered as in the SMILES, hydrogens last, machine-learned potential, ±0.004 eV)

CS[C@H]1C[C@@H](CO)C[C@H]1C#N

conformer: shape | energy above the lowest (eV)
1: C1-S2-C3-C4 160°; C4-C5-C6-O7 -67°; C5-C6-O7-H21 175° | 0.000
2: C1-S2-C3-C4 177°; C4-C5-C6-O7 -176°; C5-C6-O7-H21 -173° | 0.010
3: C1-S2-C3-C4 160°; C4-C5-C6-O7 -179°; C5-C6-O7-H21 -72° | 0.024
4: C1-S2-C3-C4 -41°; C4-C5-C6-O7 -176°; C5-C6-O7-H21 -174° | 0.028
5: C1-S2-C3-C4 177°; C4-C5-C6-O7 -61°; C5-C6-O7-H21 173° | 0.030

CS[C@H]1CO[C@@H](c2ccccc2)C1

1: C1-S2-C3-C4 -56°; O5-C6-C7-C8 23° | 0.000
2: C1-S2-C3-C4 70°; O5-C6-C7-C8 24° | 0.016
3: C1-S2-C3-C4 73°; O5-C6-C7-C8 -141° | 0.018
4: C1-S2-C3-C4 173°; O5-C6-C7-C8 34° | 0.019
5: C1-S2-C3-C4 -69°; O5-C6-C7-C8 -153° | 0.032

CC(=O)N[C@H](Cl)Cc1ccc([N+](=O)[O-])cc1

1: C1-C2-N4-C5 177°; C2-N4-C5-Cl6 -97°; N4-C5-C7-C8 -60°; C5-C7-C8-C9 -73°; C10-C11-N12-O13 178° | 0.000
2: C1-C2-N4-C5 -176°; C2-N4-C5-Cl6 -162°; N4-C5-C7-C8 51°; C5-C7-C8-C9 -90°; C10-C11-N12-O13 0° | 0.014
3: C1-C2-N4-C5 177°; C2-N4-C5-Cl6 -154°; N4-C5-C7-C8 -170°; C5-C7-C8-C9 -101°; C10-C11-N12-O13 1° | 0.017
4: C1-C2-N4-C5 -175°; C2-N4-C5-Cl6 -162°; N4-C5-C7-C8 50°; C5-C7-C8-C9 -91°; C10-C11-N12-O13 -179° | 0.019
5: C1-C2-N4-C5 -168°; C2-N4-C5-Cl6 71°; N4-C5-C7-C8 -56°; C5-C7-C8-C9 -78°; C10-C11-N12-O13 0° | 0.030

Cc1cc(C(N)=O)c(N(C)C)c(N(O)B(O)O)c1

1: C3-C4-C5-N6 150°; C4-C5-N6-H23 177°; C4-C8-N9-C10 -79°; C8-C12-N13-O14 -57°; C12-N13-O14-H31 -82°; hydrogen bond O16-H···O14 2.26 Å | 0.000
2: C3-C4-C5-N6 -152°; C4-C5-N6-H23 -15°; C4-C8-N9-C10 80°; C8-C12-N13-O14 57°; C12-N13-O14-H31 97° | 0.021
3: C3-C4-C5-N6 107°; C4-C5-N6-H23 -16°; C4-C8-N9-C10 105°; C8-C12-N13-O14 153°; C12-N13-O14-H31 152°; hydrogen bond O14-H···O16 1.95 Å | 0.021
4: C3-C4-C5-N6 -152°; C4-C5-N6-H23 -17°; C4-C8-N9-C10 -146°; C8-C12-N13-O14 -94°; C12-N13-O14-H31 -79°; hydrogen bond O16-H···O14 2.24 Å | 0.029
5: C3-C4-C5-N6 154°; C4-C5-N6-H23 15°; C4-C8-N9-C10 -82°; C8-C12-N13-O14 -61°; C12-N13-O14-H31 -164°; hydrogen bond O14-H···O17 2.09 Å | 0.226

CC(C)(C/N=N/c1ccncc1)c1ccns1

1: C1-C2-C4-N5 62°; C2-C4-N5-N6 114°; N5-N6-C7-C8 162°; C1-C2-C13-C14 -27° | 0.000
2: C1-C2-C4-N5 177°; C2-C4-N5-N6 -122°; N5-N6-C7-C8 -18°; C1-C2-C13-C14 -48° | 0.001
3: C1-C2-C4-N5 180°; C2-C4-N5-N6 121°; N5-N6-C7-C8 -167°; C1-C2-C13-C14 -40° | 0.015
4: C1-C2-C4-N5 -63°; C2-C4-N5-N6 121°; N5-N6-C7-C8 8°; C1-C2-C13-C14 2° | 0.020
5: C1-C2-C4-N5 -60°; C2-C4-N5-N6 -127°; N5-N6-C7-C8 -9°; C1-C2-C13-C14 -8° | 0.030

C[S@](=O)N1CCN=N1

1: C1-S2-N4-C5 172° | 0.000
2: C1-S2-N4-C5 -60° | 0.162

15
C[S@](=O)N1CCN=N1 conformer 1, 0.000 eV
C 1.004 -1.227 -2.020
S 1.520 -0.209 -0.649
O 2.279 -1.061 0.270
N -0.069 -0.119 0.061
C -0.093 0.515 1.388
C -1.508 1.068 1.364
N -1.782 1.251 -0.080
N -0.971 0.597 -0.753
H 0.269 -0.686 -2.609
H 0.592 -2.145 -1.607
H 1.899 -1.428 -2.604
H 0.656 1.309 1.459
H 0.083 -0.225 2.160
H -1.640 2.012 1.882
H -2.239 0.350 1.738

15
C[S@](=O)N1CCN=N1 conformer 2, 0.162 eV
C 2.196 -0.091 -0.553
S 1.429 -0.520 1.012
O 1.830 -1.893 1.291
N -0.176 -0.588 0.327
C -0.705 0.633 -0.302
C -2.184 0.441 -0.016
N -2.192 -0.407 1.198
N -1.083 -0.932 1.362
H 1.912 -0.845 -1.283
H 3.266 -0.130 -0.362
H 1.914 0.911 -0.868
H -0.313 1.535 0.181
H -0.472 0.647 -1.360
H -2.734 1.356 0.179
H -2.687 -0.118 -0.805